## Computed bond dissociation enthalpies of CS(=O)(=O)C1CC1c1ccc(C#N)cc1 (gas phase, 298.15 K, from a machine-learned potential, ±0.6 kcal/mol)

bond: radicals formed | bond dissociation enthalpy (kcal/mol)
C-S: [CH3] (methyl radical) + N#Cc1ccc(C2CC2[S](=O)=O)cc1 | 73.3
C-S: C[S](=O)=O + N#Cc1ccc(C2[CH]C2)cc1 | 80.5
C-C: CS(=O)(=O)C1[CH]C1 + N#Cc1cc[c]cc1 | 113.3
C-C: CS(=O)(=O)C1CC1c1cc[c]cc1 + [C]#N | 133.7
C-H: [CH2]S(=O)(=O)C1CC1c1ccc(C#N)cc1 + [H] (hydrogen atom) | 104.8
C-H: CS(=O)(=O)[C]1CC1c1ccc(C#N)cc1 + [H] (hydrogen atom) | 108.7
C-H: CS(=O)(=O)C1[CH]C1c1ccc(C#N)cc1 + [H] (hydrogen atom) | 109.3
C-H: CS(=O)(=O)C1C[C]1c1ccc(C#N)cc1 + [H] (hydrogen atom) | 96.7
C-H: CS(=O)(=O)C1CC1c1[c]cc(C#N)cc1 + [H] (hydrogen atom) | 112.4
C-H: CS(=O)(=O)C1CC1c1c[c]c(C#N)cc1 + [H] (hydrogen atom) | 114.6